# Electron affinities of radicals, calculated (gas phase, 298.15 K, ±0.03 eV)

radical: anion, electron affinity (eV)
- [CH2]C(=O)Nc1coc(-c2ccccc2)n1: [CH2-]C(=O)Nc1coc(-c2ccccc2)n1, 1.957
- CC(=O)[N]c1coc(-c2ccccc2)n1: CC(=O)[N-]c1coc(-c2ccccc2)n1, 2.799